Geometry (calculated, isolated molecules, Å, at the energy minimum)

9
C2H4FNS
F -1.2886 -1.2379 -0.4158
N -0.3780 -0.3742 -1.0867
H 0.1697 1.6498 -0.7254
C -0.0447 0.7494 -0.1667
H 1.7740 -0.3197 -0.8885
S -0.9904 1.1356 1.2766
H 0.8855 -1.1136 0.5090
C 0.8753 -0.3929 -0.2948
H -1.0029 -0.0963 1.7922
SMILES: F[N@]1C[C@@H]1S